Bond dissociation enthalpies of C#Cc1cscc1C(C)=O (computed, gas phase, 298.15 K, from a machine-learned potential, ±2 kJ/mol)

bond	radicals formed	bond dissociation enthalpy (kJ/mol)
C-C	[C]#C + CC(=O)c1[c]csc1	589.0
C-H	[C]#Cc1cscc1C(C)=O + hydrogen atom, [H]	543.4
C-H	C#Cc1[c]scc1C(C)=O + hydrogen atom, [H]	496.4
C-H	C#Cc1cs[c]c1C(C)=O + hydrogen atom, [H]	495.7
C-C	C#Cc1[c]csc1 + acetyl radical, C[C]=O	420.9
C-H	C#Cc1cscc1C([CH2])=O + hydrogen atom, [H]	402.2
C-C	C#Cc1cscc1[C]=O + methyl radical, [CH3]	357.1